Conformers of c1ccc(-c2cccc(C3CC3)c2)cc1, calculated (gas phase, atoms numbered as in the SMILES, hydrogens last, ±0.1 kcal/mol)

| conformer | shape | ΔE (kcal/mol) |
| --- | --- | --- |
| 1 | C3-C4-C5-C6 140°; C8-C9-C10-C11 141° | 0.00 |
| 2 | C3-C4-C5-C6 -140°; C8-C9-C10-C11 36° | 0.03 |
| 3 | C3-C4-C5-C6 39°; C8-C9-C10-C11 60° | 0.98 |